Computed bonds broken and formed (gas phase, 298.15 K, bond dissociation enthalpies in kcal/mol, from a machine-learned potential, ±0.4 kcal/mol)

O=[N+]([O-])N1CC1 + Br -> BrN1CC1 + O=[NH+][O-]: ΔH 12.2 kcal/mol
  broken: N-N in O=[N+]([O-])N1CC1 41.1, Br-H in Br 87.2
  formed: N-Br in BrN1CC1 45.7, N-H in O=[NH+][O-] 70.4